Reaction enthalpies from bond strengths, calculated (gas phase, 298.15 K, bond dissociation enthalpies in kcal/mol, machine-learned potential, ±0.5 kcal/mol)

O=C(OCF)OCCO + OO (hydrogen peroxide) -> OCCOO + O=C(O)OCF; broken O-C in O=C(OCF)OCCO 102.6, O-O in OO (hydrogen peroxide) 50.1; formed O-O in OCCOO 44.4, C-O in O=C(O)OCF 111.9; ΔH 152.7 - 156.3 = -3.6 kcal/mol

Brc1nc(C2CC2)co1 + N (ammonia) -> NC1CC1 (aminocyclopropane) + Brc1ncco1; broken C-C in Brc1nc(C2CC2)co1 119.3, N-H in N (ammonia) 107.2; formed C-N in NC1CC1 (aminocyclopropane) 95.6, C-H in Brc1ncco1 119.5; ΔH 226.5 - 215.1 = 11.4 kcal/mol